A relaxed molecule: computed positions (Å); atoms in no particular order

atom x y z
H1 -1.417 -0.535 -3.320
F2 -0.278 -1.171 4.446
C3 1.231 0.159 2.488
C4 -0.633 0.636 -1.674
O5 0.460 1.678 0.878
H6 -2.451 0.807 -2.831
H7 0.632 0.727 3.197
C8 -1.788 0.025 -2.461
C9 0.183 1.587 -2.551
H10 0.414 -1.283 -1.832
H11 -2.377 -0.653 -1.842
H12 -1.023 1.210 -0.835
H13 0.638 1.049 -3.386
C14 0.258 -0.448 -1.154
H15 1.455 -1.394 0.285
F16 0.064 -2.993 3.349
H17 0.972 2.062 -1.972
C18 0.008 -1.680 3.244
O19 1.185 -1.243 2.774
C20 0.793 0.526 1.074
H21 2.274 0.443 2.606
H22 -0.462 2.364 -2.962
C23 0.875 -0.515 0.036
F24 -1.014 -1.358 2.442

Bonds of each atom but hydrogen, with their lengths:
F2: C18 1.336
C3: H7 1.088, O19 1.432, C20 1.525, H21 1.087
C4: C8 1.525, C9 1.530, H12 1.089, C14 1.496
O5: C20 1.215
C8: H1 1.090, C4 1.525, H6 1.090, H11 1.091
C9: C4 1.530, H13 1.093, H17 1.088, H22 1.090
C14: C4 1.496, H10 1.087, C23 1.342
F16: C18 1.318
C18: F2 1.336, F16 1.318, O19 1.341, F24 1.338
O19: C3 1.432, C18 1.341
C20: C3 1.525, O5 1.215, C23 1.472
C23: C14 1.342, H15 1.082, C20 1.472
F24: C18 1.338

Double bonds: O5=C20, C14=C23

SMILES: CC(C)/C=C\C(=O)COC(F)(F)F

Atoms in the order of the SMILES: C9, C4, C8, C14, C23, C20, O5, C3, O19, C18, F24, F16, F2